## Bonds broken and formed (computed, gas phase, 298.15 K, bond dissociation enthalpies in kJ/mol, from a machine-learned potential, ±2 kJ/mol)

O=C(O)N1CCC(F)CC1=O + methane, C → CC(=O)N1CCC(F)CC1=O + water, O
Broken: C-O in O=C(O)N1CCC(F)CC1=O 473.8, C-H in methane, C 438.0
Formed: C-C in CC(=O)N1CCC(F)CC1=O 371.3, O-H in water, O 496.4
ΔH = 911.8 - 867.7 = 44.1 kJ/mol